Reaction enthalpies from bond strengths (calculated, isolated molecules, 298.15 K, bond dissociation enthalpies in kJ/mol, ±2 kJ/mol)

C=CC(=O)Cc1ccco1 + hydrogen fluoride (F) → 2-fluorofuran (Fc1ccco1) + C=CC(C)=O: ΔH 60.0 kJ/mol
  broken: C-C in C=CC(=O)Cc1ccco1 441.4, F-H in hydrogen fluoride (F) 570.3
  formed: C-F in 2-fluorofuran (Fc1ccco1) 546.6, C-H in C=CC(C)=O 405.1

C=CCC(=O)Cc1ccccc1 + methane (C) → ethylbenzene (CCc1ccccc1) + C=CCC=O: ΔH 41.6 kJ/mol
  broken: C-C in C=CCC(=O)Cc1ccccc1 299.5, C-H in methane (C) 438.0
  formed: C-C in ethylbenzene (CCc1ccccc1) 324.2, C-H in C=CCC=O 371.7

C=CCCC(=O)F + chlorine (ClCl) → vinyl chloride (C=CCl) + O=C(F)CCCl: ΔH -82.6 kJ/mol
  broken: C-C in C=CCCC(=O)F 420.7, Cl-Cl in chlorine (ClCl) 242.0
  formed: C-Cl in vinyl chloride (C=CCl) 396.0, C-Cl in O=C(F)CCCl 349.3

CC#CCC(=O)OC(C)=O + bromine (BrBr) → hydrogen bromide (Br) + CC#CCC(=O)OC(=O)CBr: ΔH -21.5 kJ/mol
  broken: H-C in CC#CCC(=O)OC(C)=O 413.0, Br-Br in bromine (BrBr) 192.5
  formed: H-Br in hydrogen bromide (Br) 364.7, C-Br in CC#CCC(=O)OC(=O)CBr 262.3